Computed positions (Å), relaxed molecules. Atoms in the order of the SMILES, hydrogens last

atom x y z
N1 1.117 2.794 0.509
C2 0.393 1.955 0.842
C3 -0.509 0.864 1.169
Si4 -0.905 -0.127 -0.390
C5 0.697 -0.736 -1.127
S6 1.554 -1.857 0.021
H7 -1.424 1.262 1.609
H8 -0.032 0.210 1.899
H9 -1.633 0.746 -1.332
H10 -1.752 -1.274 -0.008
H11 1.374 0.109 -1.261
H12 0.568 -1.209 -2.100
H13 0.552 -2.734 0.169

Bonds of each atom but hydrogen, with their lengths:
N1: C2 1.157
C2: N1 1.157, C3 1.453
C3: C2 1.453, Si4 1.889, H7 1.091, H8 1.090
Si4: C3 1.889, C5 1.866, H9 1.476, H10 1.476
C5: Si4 1.866, S6 1.819, H11 1.091, H12 1.090
S6: C5 1.819, H13 1.340

Triple bond: N1#C2

SMILES: N#CC[SiH2]CS

atom x y z
C1 4.901 2.078 -1.439
O2 3.568 2.551 -1.360
C3 2.616 1.664 -0.994
C4 2.863 0.327 -0.692
C5 1.797 -0.491 -0.326
C6 0.499 0.003 -0.258
C7 -0.585 -0.892 0.115
N8 -1.803 -0.508 0.206
C9 -2.735 -1.523 0.514
O10 -2.679 -2.645 0.060
C11 -3.843 -1.061 1.419
C12 -4.779 -2.190 1.776
F13 -5.768 -1.702 2.621
C14 0.267 1.353 -0.562
C15 1.311 2.172 -0.926
H16 5.502 2.929 -1.738
H17 5.244 1.712 -0.470
H18 4.993 1.286 -2.182
H19 3.859 -0.083 -0.738
H20 1.983 -1.531 -0.094
H21 -0.315 -1.933 0.319
H22 -4.382 -0.257 0.916
H23 -3.404 -0.622 2.317
H24 -5.262 -2.600 0.892
H25 -4.258 -2.991 2.296
H26 -0.742 1.735 -0.505
H27 1.154 3.215 -1.166

Bonds of each atom but hydrogen, with their lengths:
C1: O2 1.417, H16 1.084, H17 1.091, H18 1.090
O2: C1 1.417, C3 1.352
C3: O2 1.352, C4 1.393, C15 1.402
C4: C3 1.393, C5 1.393, H19 1.078
C5: C4 1.393, C6 1.390, H20 1.082
C6: C5 1.390, C7 1.454, C14 1.403
C7: C6 1.454, N8 1.280, H21 1.095
N8: C7 1.280, C9 1.412
C9: N8 1.412, O10 1.212, C11 1.503
O10: C9 1.212
C11: C9 1.503, C12 1.509, H22 1.091, H23 1.092
C12: C11 1.509, F13 1.389, H24 1.088, H25 1.088
F13: C12 1.389
C14: C6 1.403, C15 1.376, H26 1.080
C15: C3 1.402, C14 1.376, H27 1.082

Double bonds: C7=N8, C9=O10
Aromatic bonds: C3:C4, C3:C15, C4:C5, C5:C6, C6:C14, C14:C15

SMILES: COc1ccc(/C=N/C(=O)CCF)cc1

atom x y z
C1 0.528 2.492 -1.344
C2 0.979 1.611 -0.457
C3 0.600 0.147 -0.459
N4 -0.053 -0.239 -1.696
C5 1.834 -0.643 -0.201
N6 2.808 -1.241 -0.029
C7 -0.380 -0.106 0.686
O8 -0.709 -1.471 0.684
C9 -1.574 -1.801 1.750
H10 0.818 3.530 -1.281
H11 -0.139 2.192 -2.140
H12 1.645 1.918 0.340
H13 0.604 -0.203 -2.465
H14 -0.380 -1.192 -1.607
H15 -1.264 0.514 0.507
H16 0.078 0.185 1.640
H17 -1.100 -1.597 2.713
H18 -1.789 -2.862 1.672
H19 -2.508 -1.235 1.686

Bonds of each atom but hydrogen, with their lengths:
C1: C2 1.329, H10 1.080, H11 1.081
C2: C1 1.329, C3 1.512, H12 1.083
C3: C2 1.512, N4 1.451, C5 1.488, C7 1.528
N4: C3 1.451, H13 1.012, H14 1.011
C5: C3 1.488, N6 1.156
N6: C5 1.156
C7: C3 1.528, O8 1.404, H15 1.094, H16 1.098
O8: C7 1.404, C9 1.412
C9: O8 1.412, H17 1.093, H18 1.085, H19 1.094

Double bond: C1=C2
Triple bond: C5#N6

SMILES: C=C[C@@](N)(C#N)COC

atom x y z
C1 2.520 -1.350 0.519
S2 0.806 -1.733 0.377
O3 0.079 -0.713 1.088
O4 0.607 -3.108 0.722
C5 0.462 -1.572 -1.365
S6 0.807 0.042 -2.098
S7 -0.913 1.083 -1.821
C8 -0.675 2.042 -0.283
B9 -2.002 1.918 0.580
O10 -2.268 0.848 1.365
O11 -2.907 2.932 0.497
H12 3.094 -2.092 -0.030
H13 2.744 -1.409 1.582
H14 2.696 -0.346 0.144
H15 -0.594 -1.824 -1.472
H16 1.068 -2.321 -1.877
H17 -0.440 3.066 -0.562
H18 0.165 1.597 0.242
H19 -1.566 0.186 1.353
H20 -3.681 2.755 1.038

Bonds of each atom but hydrogen, with their lengths:
C1: S2 1.762, H12 1.087, H13 1.088, H14 1.086
S2: C1 1.762, O3 1.440, O4 1.432, C5 1.783
O3: S2 1.440
O4: S2 1.432
C5: S2 1.783, S6 1.806, H15 1.091, H16 1.091
S6: C5 1.806, S7 2.029
S7: S6 2.029, C8 1.828
C8: S7 1.828, B9 1.588, H17 1.087, H18 1.086
B9: C8 1.588, O10 1.353, O11 1.362
O10: B9 1.353, H19 0.965
O11: B9 1.362, H20 0.961

Double bonds: S2=O3, S2=O4

SMILES: CS(=O)(=O)CSSCB(O)O

atom x y z
O1 2.179 -2.829 1.150
C2 2.501 -2.501 -0.198
C3 2.129 -1.054 -0.428
C4 0.637 -0.793 -0.284
C5 0.265 0.662 -0.538
C6 -1.217 0.916 -0.384
C7 -1.747 2.367 -0.447
C8 -2.757 1.999 0.662
C9 -1.849 0.803 1.024
H10 2.407 -3.747 1.301
H11 3.569 -2.648 -0.379
H12 1.946 -3.142 -0.889
H13 2.683 -0.436 0.283
H14 2.460 -0.768 -1.429
H15 0.316 -1.084 0.718
H16 0.091 -1.432 -0.985
H17 0.587 0.954 -1.543
H18 0.809 1.304 0.163
H19 -1.779 0.292 -1.084
H20 -2.134 2.731 -1.397
H21 -0.994 3.064 -0.077
H22 -3.701 1.660 0.238
H23 -2.961 2.738 1.433
H24 -1.120 1.079 1.788
H25 -2.320 -0.136 1.304

Bonds of each atom but hydrogen, with their lengths:
O1: C2 1.424, H10 0.958
C2: O1 1.424, C3 1.512, H11 1.093, H12 1.094
C3: C2 1.512, C4 1.521, H13 1.093, H14 1.092
C4: C3 1.521, C5 1.523, H15 1.092, H16 1.094
C5: C4 1.523, C6 1.511, H17 1.095, H18 1.095
C6: C5 1.511, C7 1.546, C9 1.547, H19 1.093
C7: C6 1.546, C8 1.544, H20 1.088, H21 1.091
C8: C7 1.544, C9 1.545, H22 1.089, H23 1.087
C9: C6 1.547, C8 1.545, H24 1.091, H25 1.087

SMILES: OCCCCC1CCC1

atom x y z
C1 -0.104 1.643 -1.349
C2 -0.351 0.243 -0.799
C3 -1.749 0.153 -0.197
C4 0.763 -0.178 0.175
C5 0.845 0.683 1.431
C6 0.644 -1.634 0.588
O7 0.618 -2.446 -0.579
H8 0.902 1.737 -1.761
H9 -0.815 1.872 -2.143
H10 -0.224 2.403 -0.576
H11 -0.302 -0.458 -1.634
H12 -1.984 -0.857 0.140
H13 -1.864 0.832 0.648
H14 -2.495 0.429 -0.943
H15 1.708 -0.083 -0.369
H16 1.682 0.372 2.056
H17 -0.062 0.600 2.031
H18 0.990 1.734 1.188
H19 1.499 -1.896 1.218
H20 -0.266 -1.781 1.180
H21 0.566 -3.364 -0.307

Bonds of each atom but hydrogen, with their lengths:
C1: C2 1.524, H8 1.091, H9 1.090, H10 1.091
C2: C1 1.524, C3 1.525, C4 1.538, H11 1.091
C3: C2 1.525, H12 1.090, H13 1.090, H14 1.091
C4: C2 1.538, C5 1.525, C6 1.518, H15 1.095
C5: C4 1.525, H16 1.090, H17 1.091, H18 1.088
C6: C4 1.518, O7 1.422, H19 1.094, H20 1.096
O7: C6 1.422, H21 0.959

SMILES: CC(C)[C@@H](C)CO

atom x y z
C1 3.281 2.335 3.362
C2 3.465 1.163 2.761
O3 2.829 0.695 1.641
C4 1.723 1.405 1.205
F5 2.144 2.586 0.616
C6 1.011 0.587 0.189
C7 -0.291 0.313 0.295
C8 -1.090 -0.466 -0.657
C9 -0.517 -1.187 -1.711
C10 -1.307 -1.897 -2.596
C11 -2.698 -1.900 -2.441
C12 -3.518 -2.633 -3.360
N13 -4.183 -3.224 -4.101
C14 -3.284 -1.193 -1.392
C15 -2.480 -0.487 -0.509
H16 2.617 3.097 2.986
H17 3.848 2.543 4.254
H18 4.172 0.428 3.115
H19 1.088 1.684 2.048
H20 1.617 0.250 -0.642
H21 -0.833 0.705 1.149
H22 0.556 -1.204 -1.836
H23 -0.860 -2.454 -3.406
H24 -4.357 -1.201 -1.275
H25 -2.935 0.060 0.304

Bonds of each atom but hydrogen, with their lengths:
C1: C2 1.330, H16 1.078, H17 1.077
C2: C1 1.330, O3 1.370, H18 1.080
O3: C2 1.370, C4 1.385
C4: O3 1.385, F5 1.385, C6 1.486, H19 1.092
F5: C4 1.385
C6: C4 1.486, C7 1.335, H20 1.082
C7: C6 1.335, C8 1.467, H21 1.085
C8: C7 1.467, C9 1.400, C15 1.398
C9: C8 1.400, C10 1.383, H22 1.080
C10: C9 1.383, C11 1.400, H23 1.080
C11: C10 1.400, C12 1.433, C14 1.394
C12: C11 1.433, N13 1.158
N13: C12 1.158
C14: C11 1.394, C15 1.387, H24 1.079
C15: C8 1.398, C14 1.387, H25 1.080

Double bonds: C1=C2, C6=C7
Triple bond: C12#N13
Aromatic bonds: C8:C9, C8:C15, C9:C10, C10:C11, C11:C14, C14:C15

SMILES: C=CO[C@@H](F)/C=C/c1ccc(C#N)cc1

atom x y z
C1 2.323 2.231 -0.552
N2 1.173 1.386 -0.278
C3 0.027 2.189 0.116
C4 1.473 0.394 0.727
C5 0.520 -0.787 0.678
O6 0.284 -1.475 1.641
S7 -0.138 -1.102 -0.944
C8 -1.098 -2.582 -0.539
C9 -2.448 -2.236 0.061
O10 -3.255 -1.488 -0.830
H11 2.067 2.941 -1.336
H12 2.648 2.796 0.333
H13 3.153 1.619 -0.899
H14 -0.830 1.545 0.301
H15 -0.230 2.874 -0.691
H16 0.228 2.775 1.025
H17 1.464 0.783 1.754
H18 2.467 -0.018 0.536
H19 -1.229 -3.111 -1.482
H20 -0.513 -3.192 0.148
H21 -2.997 -3.154 0.262
H22 -2.306 -1.709 1.006
H23 -2.779 -0.677 -1.035

Bonds of each atom but hydrogen, with their lengths:
C1: N2 1.453, H11 1.088, H12 1.099, H13 1.088
N2: C1 1.453, C3 1.454, C4 1.444
C3: N2 1.454, H14 1.088, H15 1.089, H16 1.100
C4: N2 1.444, C5 1.518, H17 1.098, H18 1.093
C5: C4 1.518, O6 1.207, S7 1.779
O6: C5 1.207
S7: C5 1.779, C8 1.810
C8: S7 1.810, C9 1.517, H19 1.089, H20 1.089
C9: C8 1.517, O10 1.416, H21 1.088, H22 1.091
O10: C9 1.416, H23 0.962

Double bond: C5=O6

SMILES: CN(C)CC(=O)SCCO